Reaction thermochemistry, calculated (gas phase, 298.15 K, ±0.7 kcal/mol)

{"reaction": "CC(C)(C)CN + NC(N)C(=O)O = CC(C)(C)CNC(=O)C(N)N + O (water)", "delta_h_kcal_per_mol": -10.3, "gibbs_energy_of_reaction_kcal_per_mol": -8.9}
{"reaction": "CSc1nc(C(=O)O)[nH]c1Cl + Cl (hydrogen chloride) = CSc1c[nH]c(C(=O)O)n1 + ClCl (chlorine)", "delta_h_kcal_per_mol": 25.1, "gibbs_energy_of_reaction_kcal_per_mol": 24.6}
{"reaction": "C=CC (propene) + NCCO (ethanolamine) = C=CC(O)CN + C (methane)", "delta_h_kcal_per_mol": -5.9, "gibbs_energy_of_reaction_kcal_per_mol": -3.5}
{"reaction": "C=CCC1=NCCO1 = C#CCC1=NCCO1 + [H][H] (hydrogen)", "delta_h_kcal_per_mol": 42.0, "gibbs_energy_of_reaction_kcal_per_mol": 33.2}
{"reaction": "Cc1nccc(CN)n1 + O=C=O (carbon dioxide) = NCc1ccnc(CC(=O)O)n1", "delta_h_kcal_per_mol": 8.4, "gibbs_energy_of_reaction_kcal_per_mol": 20.0}
{"reaction": "C=CC=C(Br)C(=NC)c1ccccc1 + O (water) = C=CC=C(Br)C(=O)c1ccccc1 + CN (methylamine)", "delta_h_kcal_per_mol": 2.8, "gibbs_energy_of_reaction_kcal_per_mol": 1.7}
{"reaction": "ClC(CCBr)Cc1ccccc1 + Br (hydrogen bromide) = BrCCC(Br)Cc1ccccc1 + Cl (hydrogen chloride)", "delta_h_kcal_per_mol": -1.9, "gibbs_energy_of_reaction_kcal_per_mol": -1.8}
{"reaction": "C#CCC(C[Si](C)(C)C)C(Cl)C=O + Cl (hydrogen chloride) = C#CCC(CC=O)C[Si](C)(C)C + ClCl (chlorine)", "delta_h_kcal_per_mol": 28.3, "gibbs_energy_of_reaction_kcal_per_mol": 27.6}
{"reaction": "CSc1cc(Cc2cccc(Cl)c2)n[nH]1 + Cl (hydrogen chloride) = CSc1cc(Cc2ccccc2)n[nH]1 + ClCl (chlorine)", "delta_h_kcal_per_mol": 29.8, "gibbs_energy_of_reaction_kcal_per_mol": 29.0}
{"reaction": "CC (ethane) + CCCC(=O)CSC = CSCC(=O)CC(C)C + C (methane)", "delta_h_kcal_per_mol": -4.4, "gibbs_energy_of_reaction_kcal_per_mol": -3.3}
{"reaction": "CC(C)(C)c1nc(C=O)c([N+](=O)[O-])[nH]1 + O (water) = CC(C)(C)c1nc(C=O)c[nH]1 + O[N+](=O)[O-] (nitric acid)", "delta_h_kcal_per_mol": 23.0, "gibbs_energy_of_reaction_kcal_per_mol": 21.7}